**Computed bond lengths and angles of N#Cc1cccc(NCN)c1 (isolated molecules, atoms numbered as in the SMILES, hydrogens last)**

bond: length (Å)
N1#C2: 1.158
C2-C3: 1.436
C3:C4: 1.397
C4:C5: 1.386
C5:C6: 1.390
C6:C7: 1.401
C7-N8: 1.385
N8-C9: 1.453
C9-N10: 1.448
C7:C11: 1.399
C11:C3: 1.391
C4-H12: 1.079
C5-H13: 1.081
C6-H14: 1.080
N8-H15: 1.007
C9-H16: 1.088
C9-H17: 1.087
N10-H18: 1.011
N10-H19: 1.011
C11-H20: 1.082

angle: value (degrees)
N1-C2-C3: 179.9
C2-C3-C4: 119.7
C2-C3-C11: 119.1
C4-C3-C11: 121.2
C3-C4-C5: 118.2
C4-C5-C6: 121.2
C5-C6-C7: 120.6
C6-C7-N8: 122.3
C6-C7-C11: 118.3
N8-C7-C11: 119.4
C7-N8-C9: 121.1
N8-C9-N10: 117.9
C7-C11-C3: 120.4